Reaction thermochemistry (calculated, gas phase, 298.15 K, ±2 kJ/mol):

| reaction | type | heat of reaction (kJ/mol) | ΔG (kJ/mol) |
| --- | --- | --- | --- |
| NN=CC(N)=O + C ⇌ CC=NN + NC=O | exchange of groups with methane | 40.8 | 32.2 |
| NN=CC(N)=O + O ⇌ N + NN=CC(=O)O | hydrolysis of the C(=O)-N bond | 5.9 | 9.5 |